Relaxed molecules, calculated positions (bohr). Atoms in the order of the SMILES, hydrogens last

atom x y z
N1 -2.730 -3.984 2.381
C2 -2.043 -1.781 3.015
C3 -0.579 -0.968 5.329
C4 1.684 -2.595 5.889
F5 2.976 -1.666 7.850
F6 3.270 -2.724 3.929
F7 1.041 -4.974 6.489
O8 -2.613 0.268 1.633
C9 -3.997 -0.159 -0.661
C10 -2.286 -1.082 -2.782
C11 -0.108 0.679 -3.256
C12 -0.420 2.838 -4.734
C13 1.567 4.515 -5.105
C14 3.903 4.053 -3.993
C15 4.237 1.905 -2.518
C16 2.243 0.231 -2.156
H17 -2.159 -5.278 3.671
H18 -1.799 -1.004 6.986
H19 0.093 0.953 5.059
H20 -5.503 -1.513 -0.300
H21 -4.789 1.682 -1.115
H22 -3.453 -1.244 -4.476
H23 -1.607 -2.966 -2.311
H24 -2.233 3.203 -5.614
H25 1.296 6.175 -6.265
H26 5.452 5.351 -4.284
H27 6.049 1.527 -1.652
H28 2.513 -1.442 -1.009

Bonds of each atom but hydrogen, with their lengths:
N1: C2 2.393, H17 1.914
C2: N1 2.393, C3 2.856, O8 2.536
C3: C2 2.856, C4 2.843, H18 2.058, H19 2.053
C4: C3 2.843, F5 2.525, F6 2.525, F7 2.536
F5: C4 2.525
F6: C4 2.525
F7: C4 2.536
O8: C2 2.536, C9 2.713
C9: O8 2.713, C10 2.877, H20 2.057, H21 2.055
C10: C9 2.877, C11 2.841, H22 2.063, H23 2.057
C11: C10 2.841, C12 2.635, C16 2.634
C12: C11 2.635, C13 2.626, H24 2.048
C13: C12 2.626, C14 2.628, H25 2.043
C14: C13 2.628, C15 2.627, H26 2.042
C15: C14 2.627, C16 2.629, H27 2.044
C16: C11 2.634, C15 2.629, H28 2.046

Double bond: N1=C2
Aromatic bonds: C11:C12, C11:C16, C12:C13, C13:C14, C14:C15, C15:C16

SMILES: N=C(CC(F)(F)F)OCCc1ccccc1


atom x y z
C1 4.916 -1.280 -3.764
S2 4.281 -0.035 -0.665
C3 1.007 -0.510 -0.702
O4 -0.186 -1.405 -2.434
C5 -0.276 0.349 1.746
O6 0.933 1.356 3.392
C7 -3.063 -0.093 1.892
C8 -4.629 1.969 2.912
O9 -4.060 -0.193 4.384
H10 4.279 -3.226 -3.886
H11 6.951 -1.181 -4.026
H12 3.964 -0.152 -5.188
H13 -3.860 -1.404 0.547
H14 -6.568 2.124 2.283
H15 -3.687 3.682 3.511

Bonds of each atom but hydrogen, with their lengths:
C1: S2 3.400, H10 2.051, H11 2.054, H12 2.051
S2: C1 3.400, C3 3.308
C3: S2 3.308, O4 2.286, C5 2.894
O4: C3 2.286
C5: C3 2.894, O6 2.277, C7 2.826
O6: C5 2.277
C7: C5 2.826, C8 2.783, O9 2.686, H13 2.040
C8: C7 2.783, O9 2.677, H14 2.044, H15 2.045
O9: C7 2.686, C8 2.677

Double bonds: C3=O4, C5=O6

SMILES: CSC(=O)C(=O)[C@@H]1CO1